Conformers of c1ccc(C[C@H]2C[N@]2[C@@H]2CO2)cc1 (computed, isolated molecules, atoms numbered as in the SMILES, hydrogens last, ±0.1 kcal/mol):

{"conformer": "1", "shape": "C3-C4-C5-C6 -100°; C4-C5-C6-C7 -148°; C7-N8-C9-C10 54°", "relative_energy_kcal_per_mol": 0.00}
{"conformer": "2", "shape": "C3-C4-C5-C6 72°; C4-C5-C6-C7 -149°; C7-N8-C9-C10 52°", "relative_energy_kcal_per_mol": 0.03}
{"conformer": "3", "shape": "C3-C4-C5-C6 -102°; C4-C5-C6-C7 -149°; C7-N8-C9-C10 174°", "relative_energy_kcal_per_mol": 2.33}
{"conformer": "4", "shape": "C3-C4-C5-C6 -96°; C4-C5-C6-C7 -145°; C7-N8-C9-C10 178°", "relative_energy_kcal_per_mol": 2.34}
{"conformer": "5", "shape": "C3-C4-C5-C6 99°; C4-C5-C6-C7 91°; C7-N8-C9-C10 170°", "relative_energy_kcal_per_mol": 3.37}